Computed conformers (isolated molecules, atoms numbered as in the SMILES, hydrogens last, from a machine-learned potential, ±0.4 kJ/mol):

O=C(O)C[C@H]1COC(=O)[C@@H]1F:

conformer: shape, relative energy (kJ/mol)
1: O1-C2-O3-H12 0°; O1-C2-C4-C5 -5°; C2-C4-C5-C6 65°, 0.00
2: O1-C2-O3-H12 0°; O1-C2-C4-C5 -1°; C2-C4-C5-C6 -61°, 1.87
3: O1-C2-O3-H12 0°; O1-C2-C4-C5 -1°; C2-C4-C5-C6 178°, 4.88
4: O1-C2-O3-H12 0°; O1-C2-C4-C5 99°; C2-C4-C5-C6 66°, 7.74

O=C(O)C[C@H]1COC(=O)[C@H]1OC(F)(F)F:

1: O1-C2-O3-H16 0°; O1-C2-C4-C5 1°; C2-C4-C5-C6 72°; C8-C10-O11-C12 -113°; C10-O11-C12-F13 58°, 0.00
2: O1-C2-O3-H16 1°; O1-C2-C4-C5 -7°; C2-C4-C5-C6 175°; C8-C10-O11-C12 -112°; C10-O11-C12-F13 -63°, 1.55
3: O1-C2-O3-H16 0°; O1-C2-C4-C5 1°; C2-C4-C5-C6 66°; C8-C10-O11-C12 -72°; C10-O11-C12-F13 76°, 5.45
4: O1-C2-O3-H16 0°; O1-C2-C4-C5 2°; C2-C4-C5-C6 71°; C8-C10-O11-C12 -75°; C10-O11-C12-F13 104°, 7.69

O=C(O)C[C@H]1COC(=O)[C@H]1Oc1ccccc1:

1: O1-C2-O3-H18 0°; O1-C2-C4-C5 -7°; C2-C4-C5-C6 -179°; C8-C10-O11-C12 -89°; C10-O11-C12-C13 18°, 0.00
2: O1-C2-O3-H18 0°; O1-C2-C4-C5 0°; C2-C4-C5-C6 66°; C8-C10-O11-C12 -88°; C10-O11-C12-C13 17°, 1.54
3: O1-C2-O3-H18 0°; O1-C2-C4-C5 1°; C2-C4-C5-C6 72°; C8-C10-O11-C12 -91°; C10-O11-C12-C13 23°, 2.07
4: O1-C2-O3-H18 0°; O1-C2-C4-C5 4°; C2-C4-C5-C6 71°; C8-C10-O11-C12 -167°; C10-O11-C12-C13 0°, 3.10